Electron affinities of radicals, computed (gas phase, 298.15 K, ±0.5 kcal/mol)

{"radical": "[NH]Cc1ccnc(F)n1", "anion": "[NH-]Cc1ccnc(F)n1", "electron_affinity_kcal_per_mol": 35.3}
{"radical": "[NH]Cc1ccnc(N)n1", "anion": "[NH-]Cc1ccnc(N)n1", "electron_affinity_kcal_per_mol": 27.6}
{"radical": "[NH]c1nccc(CN)n1", "anion": "[NH-]c1nccc(CN)n1", "electron_affinity_kcal_per_mol": 58.8}